Conformers of O=C(O)Cc1nn[nH]n1, computed (isolated molecules, atoms numbered as in the SMILES, hydrogens last, machine-learned potential, ±0.4 kJ/mol):

| conformer | shape | relative energy (kJ/mol) |
| --- | --- | --- |
| 1 | O1-C2-O3-H10 0°; O1-C2-C4-C5 7°; C2-C4-C5-N6 88° | 0.00 |
| 2 | O1-C2-O3-H10 -1°; O1-C2-C4-C5 144°; C2-C4-C5-N6 -67° | 2.96 |
| 3 | O1-C2-O3-H10 0°; O1-C2-C4-C5 -147°; C2-C4-C5-N6 -111° | 3.40 |
| 4 | O1-C2-O3-H10 176°; O1-C2-C4-C5 -149°; C2-C4-C5-N6 -44°; hydrogen bond O3-H···N6 1.90 Å | 5.05 |